**(MgO)3 clusters by shape (from a machine-learned potential, ±1.7 kJ/mol), computed**

shape,neighbours per atom,length × width × height (Å),energy above the lowest (kJ/mol)
flat ring,2.0,3.6 × 3.3 × 0.0,0
chain,1.7,9.0 × 0.0 × 0.0,282

Lowest (Å):
O (2.57, 1.15, 1.09); Mg (1.84, 0.59, -0.47); Mg (2.75, -0.33, 2.13); O (2.37, -2.09, 1.89); O (1.32, -1.03, -1.10); Mg (1.67, -2.23, 0.22)